## Wheel of single atoms of O and Si, Si22O5, computed

Start (Å):
Si 5.12 0.05 0.02
Si 4.65 1.80 0.12
Si 3.92 3.27 0.02
Si 2.64 4.46 -0.05
Si 0.83 4.87 0.01
Si -0.99 5.00 -0.00
Si -2.45 4.37 0.13
Si -3.79 3.20 -0.02
Si -4.71 1.67 -0.03
Si -5.05 0.10 0.03
Si -4.71 -1.74 0.15
Si -3.80 -3.30 -0.02
Si -2.63 -4.39 -0.03
Si -0.82 -4.82 0.01
Si 0.77 -4.99 0.01
Si 2.56 -4.48 -0.06
Si 3.65 -3.23 -0.02
Si 4.74 -1.69 -0.00
O -3.53 -0.11 0.07
O -1.72 0.04 -0.03
O 0.11 -0.07 -0.13
O 1.76 0.01 -0.03
O 3.46 0.03 0.01
Si 0.01 -3.36 -0.00
Si 0.03 -1.72 0.01
Si 0.03 1.58 0.10
Si -0.03 3.44 0.06

Relaxed: Si22O5
Energy released: 10469 kJ/mol, ±2%

Relaxed positions (Å):
Si (2.45, -0.03, 1.07); Si (2.64, 2.10, -0.44); Si (3.01, -0.15, -1.22); Si (0.84, 1.24, -2.38); Si (0.85, 3.39, -1.42); Si (-0.35, 3.77, 0.55); Si (-0.85, 1.65, -0.71); Si (-2.15, 3.84, -0.92); Si (-3.22, 1.99, 0.06); Si (-3.34, 0.96, -2.14); Si (-2.90, -1.94, -1.11); Si (-2.99, -4.12, -1.83); Si (-1.01, -3.70, -0.76); Si (1.09, -3.63, -1.94); Si (2.29, -3.51, 0.02); Si (4.06, -1.95, 0.41); Si (1.82, -2.25, 1.91); Si (3.74, -1.13, 2.65); O (-3.33, -0.68, -2.11); O (-2.77, 1.42, 1.58); O (-1.21, -0.76, 1.62); O (-0.26, 1.45, 2.70); O (1.89, 1.58, 1.20); Si (1.09, -1.45, -0.66); Si (-1.05, -1.58, 0.20); Si (-1.23, 0.87, 1.54); Si (0.96, 2.59, 2.49)